Bonds broken and formed, calculated (gas phase, 298.15 K, bond dissociation enthalpies in kJ/mol, ±2 kJ/mol)

N#CC1C=C1C(F)(F)F + methane, C → CC1=CC1C#N + fluoroform, FC(F)F: ΔH -15.0 kJ/mol
  broken: C-C in N#CC1C=C1C(F)(F)F 434.7, C-H in methane, C 438.0
  formed: C-C in CC1=CC1C#N 441.6, C-H in fluoroform, FC(F)F 446.1